Conformers (computed, gas phase, atoms numbered as in the SMILES, hydrogens last, from a machine-learned potential, ±0.004 eV)

**NC[C@H]1CN[C@H](C(N)=O)C1**

conformer,shape,ΔE (eV)
1,H11-N1-C2-C3 66°; N1-C2-C3-C4 60°; N5-C6-C7-N8 2°; C6-C7-N8-H20 2°,0.000
2,H11-N1-C2-C3 -59°; N1-C2-C3-C4 179°; N5-C6-C7-N8 6°; C6-C7-N8-H20 -2°,0.010
3,H11-N1-C2-C3 65°; N1-C2-C3-C4 176°; N5-C6-C7-N8 1°; C6-C7-N8-H20 0°,0.014
4,H11-N1-C2-C3 -60°; N1-C2-C3-C4 63°; N5-C6-C7-N8 2°; C6-C7-N8-H20 179°,0.023

**CC(=O)CCC[C@H](Cl)OC(F)(F)F**

conformer,shape,ΔE (eV)
1,C1-C2-C4-C5 -164°; C2-C4-C5-C6 59°; C4-C5-C6-C7 56°; C5-C6-C7-Cl8 52°; C6-C7-O9-C10 -144°,0.000
2,C1-C2-C4-C5 -172°; C2-C4-C5-C6 70°; C4-C5-C6-C7 -173°; C5-C6-C7-Cl8 -62°; C6-C7-O9-C10 -145°,0.005
3,C1-C2-C4-C5 -177°; C2-C4-C5-C6 67°; C4-C5-C6-C7 62°; C5-C6-C7-Cl8 -179°; C6-C7-O9-C10 -148°,0.022
4,C1-C2-C4-C5 -174°; C2-C4-C5-C6 70°; C4-C5-C6-C7 174°; C5-C6-C7-Cl8 -175°; C6-C7-O9-C10 -145°,0.028
5,C1-C2-C4-C5 175°; C2-C4-C5-C6 170°; C4-C5-C6-C7 62°; C5-C6-C7-Cl8 53°; C6-C7-O9-C10 -144°,0.071

**O=C(O)C/C=C/c1cccc(Br)c1**

conformer,shape,ΔE (eV)
1,O1-C2-O3-H14 0°; O1-C2-C4-C5 -14°; C2-C4-C5-C6 -130°; C5-C6-C7-C8 4°,0.000
2,O1-C2-O3-H14 0°; O1-C2-C4-C5 15°; C2-C4-C5-C6 130°; C5-C6-C7-C8 -165°,0.001
3,O1-C2-O3-H14 -1°; O1-C2-C4-C5 122°; C2-C4-C5-C6 -117°; C5-C6-C7-C8 -167°,0.015
4,O1-C2-O3-H14 1°; O1-C2-C4-C5 44°; C2-C4-C5-C6 -1°; C5-C6-C7-C8 -162°,0.075

**O=C(O)C/C=C\c1cccc(Br)c1**

conformer,shape,ΔE (eV)
1,O1-C2-O3-H14 1°; O1-C2-C4-C5 -101°; C2-C4-C5-C6 105°; C5-C6-C7-C8 -40°,0.000
2,O1-C2-O3-H14 -1°; O1-C2-C4-C5 98°; C2-C4-C5-C6 -106°; C5-C6-C7-C8 -141°,0.013
3,O1-C2-O3-H14 1°; O1-C2-C4-C5 22°; C2-C4-C5-C6 -103°; C5-C6-C7-C8 -135°,0.024
4,O1-C2-O3-H14 1°; O1-C2-C4-C5 38°; C2-C4-C5-C6 -105°; C5-C6-C7-C8 47°,0.026
5,O1-C2-O3-H14 1°; O1-C2-C4-C5 -90°; C2-C4-C5-C6 -116°; C5-C6-C7-C8 -138°,0.030

**CS(=O)(=O)[C@H](O)C1(C(=O)Oc2cnncn2)CCOCC1**

conformer,shape,ΔE (eV)
1,C1-S2-C5-O6 -34°; S2-C5-O6-H26 -87°; S2-C5-C7-C8 68°; C5-C7-C8-O9 47°; C7-C8-O10-C11 175°; C5 on C7 axial; C8 on C7 equatorial; hydrogen bond O6-H···O9 1.84 Å,0.000
2,C1-S2-C5-O6 -51°; S2-C5-O6-H26 -79°; S2-C5-C7-C8 55°; C5-C7-C8-O9 -125°; C7-C8-O10-C11 -176°; C5 on C7 equatorial; C8 on C7 axial,0.042
3,C1-S2-C5-O6 -34°; S2-C5-O6-H26 -85°; S2-C5-C7-C8 69°; C5-C7-C8-O9 45°; C7-C8-O10-C11 -177°; C5 on C7 axial; C8 on C7 equatorial; hydrogen bond O6-H···O9 1.85 Å,0.125
4,C1-S2-C5-O6 -79°; S2-C5-O6-H26 -41°; S2-C5-C7-C8 -68°; C5-C7-C8-O9 -48°; C7-C8-O10-C11 -179°; C5 on C7 equatorial; C8 on C7 axial; hydrogen bond O6-H···O4 2.17 Å,0.142
5,C1-S2-C5-O6 -64°; S2-C5-O6-H26 -100°; S2-C5-C7-C8 -76°; C5-C7-C8-O9 -46°; C7-C8-O10-C11 -173°; hydrogen bond O6-H···O19 1.74 Å,0.146

**CC(=O)C/C=C/C=C/S**

conformer,shape,ΔE (eV)
1,C1-C2-C4-C5 86°; C2-C4-C5-C6 -113°; C5-C6-C7-C8 180°; C7-C8-S9-H19 0°,0.000
2,C1-C2-C4-C5 -168°; C2-C4-C5-C6 128°; C5-C6-C7-C8 -180°; C7-C8-S9-H19 0°,0.005
3,C1-C2-C4-C5 83°; C2-C4-C5-C6 -115°; C5-C6-C7-C8 179°; C7-C8-S9-H19 178°,0.014
4,C1-C2-C4-C5 169°; C2-C4-C5-C6 -128°; C5-C6-C7-C8 179°; C7-C8-S9-H19 -172°,0.021
5,C1-C2-C4-C5 -70°; C2-C4-C5-C6 -108°; C5-C6-C7-C8 180°; C7-C8-S9-H19 0°,0.031